Geometry, computed (isolated molecules, Å, at the energy minimum)

CC(=O)N[C@@H]1CCO[C@@H](C)C1, C8H15NO2

Rotational constants (GHz): 2.162, 0.631, 0.581

26
CC(=O)N[C@@H]1CCO[C@@H](C)C1 C8H15NO2
H -1.4100 0.3812 0.4827
H 1.1511 -1.6127 -2.3456
N -0.8460 1.0338 -0.0291
C 1.0277 -0.0096 1.1290
H 2.1118 0.0553 1.2388
H -0.4246 -1.5795 0.8234
H -3.3623 1.7654 -1.6338
H 2.2896 -2.3063 1.9988
O 1.2187 -1.9106 -0.3545
H -3.3690 1.3500 0.0889
H 0.9385 -3.4162 1.7408
C -2.9691 2.0355 -0.6555
C 1.1103 0.3030 -1.3423
C 0.6032 0.8909 -0.0256
H -3.2977 3.0470 -0.4326
O -0.8367 2.8442 -1.3758
H 1.0173 1.8907 0.1008
H -0.3657 -1.2623 -1.5056
H 0.7054 0.8768 -2.1754
H 0.5767 0.3321 2.0632
H 0.7939 -2.1070 2.9256
C -1.4617 2.0236 -0.7255
C 0.7257 -1.1588 -1.4538
C 1.2039 -2.3833 1.9549
C 0.6706 -1.4702 0.8767
H 2.1983 0.3873 -1.3686

CC(=O)N[C@@H]1CCO[C@H](C)C1, C8H15NO2

Rotational constants (GHz): 2.142, 0.599, 0.514

26
CC(=O)N[C@@H]1CCO[C@H](C)C1 C8H15NO2
O -0.4807 0.9423 2.3725
H -1.5079 -0.3452 0.2571
H -2.5896 2.5338 0.3694
C 0.8156 -0.9525 -2.3526
C 0.6128 -0.1511 -0.0443
H 1.0675 0.1138 3.3549
H 1.5763 -2.0504 -4.0011
H 0.5237 -2.1593 -0.7304
H -2.2730 2.7979 2.0918
H 0.3980 -1.4964 1.6204
H -2.9501 1.2596 1.5447
C -2.2562 2.0606 1.2920
H 1.5343 1.2897 2.1156
C 0.8492 0.4640 2.3485
H -0.1666 -2.1587 -3.7959
H -0.1649 2.3138 0.8778
C 0.7840 -2.1539 -3.2654
N 0.7068 -1.2166 -1.0237
C 1.0272 -0.6502 1.3295
O 0.9280 0.1836 -2.7815
H 2.0658 -0.9854 1.3180
C -0.8647 1.5011 1.1205
C -0.7885 0.4463 0.0267
H -1.0495 0.8808 -0.9390
H 0.8990 -3.0967 -2.7346
H 1.3036 0.6290 -0.3709

Clc1cnccc1C1CC1, C8H8ClN

Rotational constants (GHz): 1.511, 1.122, 0.674

18
Clc1cnccc1C1CC1 C8H8ClN
C -0.0549 1.3749 -2.1326
H 0.2306 0.6643 2.2905
H 0.1690 -2.0181 0.7897
Cl -2.5779 -1.1962 0.4265
H 2.4131 -1.4539 1.6760
C -2.0911 0.5415 -1.5659
H 0.5202 2.0164 -2.7873
C -1.5352 -0.2120 -0.5399
H 2.3053 0.2229 0.9834
C 0.4360 -0.9704 0.8073
N -1.3692 1.3327 -2.3584
H -3.1573 0.5000 -1.7442
C 0.5793 0.6501 -1.1321
C -0.1630 -0.1740 -0.2895
H 0.3230 -1.0010 3.0282
C 1.7799 -0.6321 1.3800
H 1.6512 0.7192 -1.0169
C 0.5411 -0.3644 2.1852

COC(=O)n1nc(C(F)F)nc1C(C)C, C8H11F2N3O2

Rotational constants (GHz): 0.749, 0.426, 0.299

26
COC(=O)n1nc(C(F)F)nc1C(C)C C8H11F2N3O2
O 2.2043 0.6881 0.3794
C 0.9588 -0.3946 -2.3519
H 0.8484 -3.1364 -2.1819
H 1.6821 -0.8977 -2.9915
N -0.0626 0.4558 0.6112
H -3.6856 0.9660 1.8105
C 1.1857 1.0345 0.9123
C 2.2970 2.6172 2.1706
C -0.3386 -0.5823 -0.2535
C 0.6494 -1.2738 -1.1372
H 2.0354 3.3516 2.9218
H 1.3780 0.5641 -2.0547
N -1.2114 0.8673 1.2219
H 0.0509 -0.2224 -2.9300
C -3.5329 0.1696 1.0857
H 1.5689 -1.4077 -0.5693
C -2.0991 0.0660 0.6920
F -3.9564 -0.9999 1.6215
H -0.1270 -3.2573 -0.7109
F -4.3001 0.4126 -0.0034
O 1.0579 1.9747 1.8295
H 2.7230 3.0940 1.2927
C 0.1049 -2.6294 -1.5689
H -0.8070 -2.5111 -2.1503
N -1.6231 -0.8384 -0.2115
H 2.9992 1.8892 2.5660

C[C@@H](CN(C)C)c1ccccc1, C11H17N

Rotational constants (GHz): 2.046, 0.453, 0.442

29
C[C@@H](CN(C)C)c1ccccc1 C11H17N
C -1.3110 -0.5369 1.5303
H -2.2196 -0.3330 0.9626
C -1.0407 1.9966 -0.1841
H -0.3242 -4.0880 -1.6046
H 0.8128 -0.4167 1.3124
C -0.9513 3.3560 -0.4591
H 1.0700 -3.9745 0.2531
C 1.2456 3.4066 0.5103
H -1.7762 3.8612 -0.9422
H -1.3030 -1.5998 1.7619
H 1.9742 1.5354 1.2669
C 1.1295 -2.8894 0.1924
H -1.9392 1.4587 -0.4576
H -0.8756 -0.6332 -1.2035
H 0.2637 5.1238 -0.3248
H -1.1892 -2.6584 -2.1780
H 2.0399 -2.6227 -0.3688
N -0.0726 -2.3765 -0.4382
H 2.1391 3.9497 0.7849
H -1.3558 0.0330 2.4576
C 0.0095 1.3208 0.4416
H 1.2252 -2.5023 1.2047
C 0.1936 4.0665 -0.1126
C 1.1509 2.0449 0.7819
C -0.2603 -3.0084 -1.7310
C -0.0715 -0.1612 0.7242
H 0.8888 -0.6296 -1.1532
H 0.5636 -2.7907 -2.4294
C -0.0163 -0.9318 -0.5978

C#CCCC[C@@H](Br)c1ccc(C#N)cc1, C13H12BrN

Rotational constants (GHz): 0.707, 0.249, 0.201

27
C#CCCC[C@@H](Br)c1ccc(C#N)cc1 C13H12BrN
C -2.2645 0.9084 -2.4838
C 2.5321 -0.5402 2.5853
H -3.2718 -0.5218 -1.2529
C -0.8843 0.3571 0.1582
H -0.2468 -0.8493 -1.4400
H 1.4405 1.6986 0.2945
H -2.4365 1.6988 -1.7507
C 1.3925 -1.3452 2.6723
N 4.6120 -1.0880 4.0328
C 1.4292 0.8461 0.9603
C 0.2896 0.0496 1.0386
H 3.4327 1.1774 1.6678
C 3.6831 -0.8423 3.3862
H 1.3860 -2.1908 3.3443
C 0.0863 1.3140 -3.6777
H -2.3450 -1.2409 -2.5613
H -0.6070 -1.6583 1.9854
C -1.1658 -0.7381 -0.8576
Br -2.4747 0.6856 1.2713
C 2.5504 0.5576 1.7273
C 0.2816 -1.0480 1.9019
C -2.3310 -0.4611 -1.7994
H -0.7186 1.3074 -0.3419
H 1.0192 1.4721 -4.1592
H -3.0710 0.9868 -3.2129
C -0.9866 1.1460 -3.1535
H -1.3316 -1.6812 -0.3353